Heats of reaction (calculated, gas phase, 298.15 K, from a machine-learned potential, ±0.6 kcal/mol)

reaction: heat of reaction (kcal/mol); Gibbs energy of reaction (kcal/mol)
- C#CC(=O)CF + [H][H] -> C=CC(=O)CF: -46.4; -37.4
- C#CC(=O)CF + NO -> C#CC(CF)=NO + O: -14.5; -12.6
- C#CC(=O)CF + CO -> C#CC(O)(CF)OC: -11.8; 1.7
- C#CC(=O)CF + C -> C#CC + O=CCF: 2.9; 1.9
- C#CC(=O)C[N+](=O)[O-] + NO -> C#CC(C[N+](=O)[O-])=NO + O: -15.7; -13.9
- C#CC(=O)C[N+](=O)[O-] + CO -> C#CC(O)(C[N+](=O)[O-])OC: -14.1; -0.4
- C#CC(=O)C[N+](=O)[O-] + CN -> C#CC(C[N+](=O)[O-])=NC + O: -8.7; -7.4
- C#CC(=O)C[N+](=O)[O-] + C -> C#CC(C)=O + C[N+](=O)[O-]: -3.0; -5.6
- C#CCC(=O)C(C)=O + CN -> C#CCC(=O)C(C)=NC + O: -4.8; -3.8
- C#CCC(=O)C(C)=O + C -> C#CCC + CC(=O)C=O: 8.0; 6.1
- C#CCC(=O)C(C)=O + NO -> C#CCC(=NO)C(C)=O + O: -14.5; -12.5
- C#CCC(=O)C(C)=O + CO -> C#CCC(=O)C(C)(O)OC: -11.9; 1.8
- C#CCC(=O)CC(=O)O + CN -> C#CCC(=O)CC(=O)NC + O: -8.2; -7.5
- C#CCC(=O)CC(=O)O + ClCl -> C#CC(Cl)C(=O)CC(=O)O + Cl: -22.5; -21.8
- C#CCC(=O)CC(=O)O + NO -> C#CCC(CC(=O)O)=NO + O: -11.4; -9.9
- C#CCC(=O)CC(=O)O + ClCl -> C#CCC(=O)C(Cl)C(=O)O + Cl: -21.7; -21.0
- C#CCC(=O)CC(C)=O + C -> C#CCC(=O)CC=O + CC: 10.8; 10.1
- C#CCC(=O)CC(C)=O + [H][H] -> C#CCC(O)CC(C)=O: -18.9; -9.9
- C#CCC(=O)CC(C)=O + CO -> C#CCC(=O)CC(C)(O)OC: -9.2; 4.9
- C#CCC(=O)CC(C)=O + ClCl -> C#CC(Cl)C(=O)CC(C)=O + Cl: -22.5; -21.9
- C#CCC(=O)CC1CC1 + [H][H] -> C=CCC(=O)CC1CC1: -40.7; -32.2
- C#CCC(=O)CC1CC1 + CO -> C#CCC(O)(CC1CC1)OC: -10.5; 2.9
- C#CCC(=O)CC1CC1 + ClCl -> C#CCC(=O)CC1(Cl)CC1 + Cl: -29.8; -28.7
- C#CCC(=O)CC1CC1 + [H][H] -> C#CCC(=O)CC(C)C: -38.3; -30.4
- C#CCC(=O)CCN + C#N -> C#CCC(O)(C#N)CCN: -14.1; -2.0
- C#CCC(=O)CCN + [H][H] -> C=CCC(=O)CCN: -40.7; -31.8
- C#CCC(=O)CCN + CO -> C#CCC(O)(CCN)OC: -8.8; 5.5
- C#CCC(=O)CCN + C -> C#CC + CC(=O)CCN: 0.3; -1.3
- C#CCC(=O)CSC + O -> C#CCC(O)(O)CSC: -8.6; 3.6
- C#CCC(=O)CSC + CO -> C#CCC(O)(CSC)OC: -12.0; 1.7
- C#CCC(=O)CSC + C -> C#CCC=O + CCSC: 10.4; 7.8
- C#CCC(=O)CSC + ClCl -> C#CCC(=O)C(Cl)SC + Cl: -25.9; -25.2
- C#CCC(=O)OC(C)=O + C -> C#CCC(=O)OC=O + CC: 8.9; 7.9
- C#CCC(=O)OC(C)=O + ClCl -> C#CC(Cl)C(=O)OC(C)=O + Cl: -21.1; -20.4
- C#CCC(=O)OC(C)=O + ClCl -> C#CCC(=O)OC(=O)CCl + Cl: -22.4; -21.5
- C#CCC(=O)OC(C)=O + [H][H] -> C=CCC(=O)OC(C)=O: -41.9; -33.0
- C#CCCC(=O)C(C)C + CO -> C#CCCC(O)(OC)C(C)C: -7.9; 6.5
- C#CCCC(=O)C(C)C + C -> C#CCCC(C)=O + CCC: 3.5; 1.3
- C#CCCC(=O)C(C)C + [H][H] -> C#CCCC(O)C(C)C: -13.9; -4.4
- C#CCCC(=O)C(C)C + [H][H] -> C=CCCC(=O)C(C)C: -40.1; -30.8
- C#CCCC(=O)CO + ClCl -> C#CC(Cl)CC(=O)CO + Cl: -25.8; -24.8
- C#CCCC(=O)CO + ClCl -> C#CCC(Cl)C(=O)CO + Cl: -26.3; -25.0
- C#CCCC(=O)CO + C -> C#CCCC(C)=O + CO: 6.3; 3.8
- C#CCCC(=O)CO + CN -> C#CCCC(CO)=NC + O: -0.7; 1.1
- C#CCCC(=O)Cl + [H][H] -> C=CCCC(=O)Cl: -40.4; -31.3
- C#CCCC(=O)Cl + ClCl -> C#CCC(Cl)C(=O)Cl + Cl: -24.1; -23.2
- C#CCCC(=O)Cl + ClCl -> C#CC(Cl)CC(=O)Cl + Cl: -24.7; -23.8
- C#CCCC(=O)Cl + O -> C#CCCC(=O)O + Cl: -9.6; -8.8